Electron affinities of radicals (calculated, isolated molecules, 298.15 K, from a machine-learned potential, ±0.4 kcal/mol):

radical	anion	electron affinity (kcal/mol)
O=C1[N]CC1OC(F)(F)F	O=C1[N-]CC1OC(F)(F)F	77.0
O=C1NC[C]1OC(F)(F)F	O=C1NC[C-]1OC(F)(F)F	50.4
N#C[CH]C1C=CC1	N#C[CH-]C1C=CC1	35.0
CO[CH]C(=O)CN	CO[CH-]C(=O)CN	37.8
COCC(=O)[CH]N	COCC(=O)[CH-]N	27.9
COCC(=O)C[NH]	COCC(=O)C[NH-]	29.5